Effects of one substituent (calculated, isolated molecules, 298.15 K, from a machine-learned potential, ±0.5 kcal/mol):

Deprotonation enthalpy

substituent: molecule | product | deprotonation enthalpy (kcal/mol)
carboxy: CC(=O)OCOC(=O)CC(=O)O | CC(=O)OCOC(=O)[CH-]C(=O)O | 329.9
nitro: CC(=O)OCOC(=O)C[N+](=O)[O-] | CC(=O)OCOC(=O)[CH-][N+](=O)[O-] | 330.5
formyl: CC(=O)OCOC(=O)CC=O | CC(=O)OCOC(=O)[CH-]C=O | 332.6
cyano: CC(=O)OCOC(=O)CC#N | CC(=O)OCOC(=O)[CH-]C#N | 333.0
phosphono: CC(=O)OCOC(=O)CP(=O)(O)O | CC(=O)OCOC(=O)[CH-]P(=O)(O)O | 335.8
acetyl: CC(=O)CC(=O)OCOC(C)=O | CC(=O)[CH-]C(=O)OCOC(C)=O | 335.9
methylsulfonyl: CC(=O)OCOC(=O)CS(C)(=O)=O | CC(=O)OCOC(=O)[CH-]S(C)(=O)=O | 337.4
carbamoyl: CC(=O)OCOC(=O)CC(N)=O | CC(=O)OCOC(=O)[CH-]C(N)=O | 337.6
methoxycarbonyl: COC(=O)CC(=O)OCOC(C)=O | COC(=O)[CH-]C(=O)OCOC(C)=O | 341.1
nitroamino: CC(=O)OCOC(=O)CN[N+](=O)[O-] | CC(=O)OCOC(=O)[CH-]N[N+](=O)[O-] | 342.8
methylsulfinyl: CC(=O)OCOC(=O)CS(C)=O | CC(=O)OCOC(=O)[CH-]S(C)=O | 343.9
trifluoromethyl: CC(=O)OCOC(=O)CC(F)(F)F | CC(=O)OCOC(=O)[CH-]C(F)(F)F | 343.9
ethynyl: C#CCC(=O)OCOC(C)=O | C#C[CH-]C(=O)OCOC(C)=O | 345.1
phenyl: CC(=O)OCOC(=O)Cc1ccccc1 | CC(=O)OCOC(=O)[CH-]c1ccccc1 | 346.9
vinyl: C=CCC(=O)OCOC(C)=O | C=C[CH-]C(=O)OCOC(C)=O | 348.0
diazomethyl: CC(=O)OCOC(=O)CC=[N+]=[N-] | CC(=O)OCOC(=O)[CH-]C=[N+]=[N-] | 348.2
isopropenyl: C=C(C)CC(=O)OCOC(C)=O | C=C(C)[CH-]C(=O)OCOC(C)=O | 349.9
acetamido: CC(=O)NCC(=O)OCOC(C)=O | CC(=O)N[CH-]C(=O)OCOC(C)=O | 350.2
mercapto: CC(=O)OCOC(=O)CS | CC(=O)OCOC(=O)[CH-]S | 351.1
nitrosooxy: CC(=O)OCOC(=O)CON=O | CC(=O)OCOC(=O)[CH-]ON=O | 351.8
methylthio: CSCC(=O)OCOC(C)=O | CS[CH-]C(=O)OCOC(C)=O | 352.1
bromo: CC(=O)OCOC(=O)CBr | CC(=O)OCOC(=O)[CH-]Br | 352.2
chloro: CC(=O)OCOC(=O)CCl | CC(=O)OCOC(=O)[CH-]Cl | 352.7
hydroxymethyl: CC(=O)OCOC(=O)CCO | CC(=O)OCOC(=O)[CH-]CO | 356.5
acetoxy: CC(=O)OCOC(=O)COC(C)=O | CC(=O)O[CH-]C(=O)OCOC(C)=O | 357.1
aminomethyl: CC(=O)OCOC(=O)CCN | CC(=O)OCOC(=O)[CH-]CN | 358.6
benzyl: CC(=O)OCOC(=O)CCc1ccccc1 | CC(=O)OCOC(=O)[CH-]Cc1ccccc1 | 358.9
cyclobutyl: CC(=O)OCOC(=O)CC1CCC1 | CC(=O)OCOC(=O)[CH-]C1CCC1 | 359.3
fluoro: CC(=O)OCOC(=O)CF | CC(=O)OCOC(=O)[CH-]F | 360.6
dimethylamino: CC(=O)OCOC(=O)CN(C)C | CC(=O)OCOC(=O)[CH-]N(C)C | 360.7
cyclopropyl: CC(=O)OCOC(=O)CC1CC1 | CC(=O)OCOC(=O)[CH-]C1CC1 | 360.9
tert-butyl: CC(=O)OCOC(=O)CC(C)(C)C | CC(=O)OCOC(=O)[CH-]C(C)(C)C | 361.0
isopropyl: CC(=O)OCOC(=O)CC(C)C | CC(=O)OCOC(=O)[CH-]C(C)C | 361.0
hydroxy: CC(=O)OCOC(=O)CO | CC(=O)OCOC(=O)[CH-]O | 361.7
methoxy: COCC(=O)OCOC(C)=O | CO[CH-]C(=O)OCOC(C)=O | 361.8
amino: CC(=O)OCOC(=O)CN | CC(=O)OCOC(=O)[CH-]N | 362.7
ethyl: CCCC(=O)OCOC(C)=O | CC[CH-]C(=O)OCOC(C)=O | 362.7
H: CC(=O)OCOC(C)=O | [CH2-]C(=O)OCOC(C)=O | 363.6
methyl: CCC(=O)OCOC(C)=O | C[CH-]C(=O)OCOC(C)=O | 364.0

Hydrogenation of the C=O bond with [H][H]

substituent: molecule | product | reaction enthalpy (kcal/mol)
fluoro: NC(=O)c1cccc(C(=O)CF)c1 | NC(=O)c1cccc(C(O)CF)c1 | -18.0
nitro: NC(=O)c1cccc(C(=O)C[N+](=O)[O-])c1 | NC(=O)c1cccc(C(O)C[N+](=O)[O-])c1 | -18.0
chloro: NC(=O)c1cccc(C(=O)CCl)c1 | NC(=O)c1cccc(C(O)CCl)c1 | -17.5
methoxy: COCC(=O)c1cccc(C(N)=O)c1 | COCC(O)c1cccc(C(N)=O)c1 | -16.9
bromo: NC(=O)c1cccc(C(=O)CBr)c1 | NC(=O)c1cccc(C(O)CBr)c1 | -16.6
cyano: N#CCC(=O)c1cccc(C(N)=O)c1 | N#CCC(O)c1cccc(C(N)=O)c1 | -16.4
dimethylamino: CN(C)CC(=O)c1cccc(C(N)=O)c1 | CN(C)CC(O)c1cccc(C(N)=O)c1 | -16.1
carboxy: NC(=O)c1cccc(C(=O)CC(=O)O)c1 | NC(=O)c1cccc(C(O)CC(=O)O)c1 | -15.9
trifluoromethyl: NC(=O)c1cccc(C(=O)CC(F)(F)F)c1 | NC(=O)c1cccc(C(O)CC(F)(F)F)c1 | -15.9
mercapto: NC(=O)c1cccc(C(=O)CS)c1 | NC(=O)c1cccc(C(O)CS)c1 | -15.6
acetoxy: CC(=O)OCC(=O)c1cccc(C(N)=O)c1 | CC(=O)OCC(O)c1cccc(C(N)=O)c1 | -15.4
ethynyl: C#CCC(=O)c1cccc(C(N)=O)c1 | C#CCC(O)c1cccc(C(N)=O)c1 | -15.3
amino: NCC(=O)c1cccc(C(N)=O)c1 | NCC(O)c1cccc(C(N)=O)c1 | -15.0
methoxycarbonyl: COC(=O)CC(=O)c1cccc(C(N)=O)c1 | COC(=O)CC(O)c1cccc(C(N)=O)c1 | -14.9
methylsulfonyl: CS(=O)(=O)CC(=O)c1cccc(C(N)=O)c1 | CS(=O)(=O)CC(O)c1cccc(C(N)=O)c1 | -14.8
aminomethyl: NCCC(=O)c1cccc(C(N)=O)c1 | NCCC(O)c1cccc(C(N)=O)c1 | -14.7
methylthio: CSCC(=O)c1cccc(C(N)=O)c1 | CSCC(O)c1cccc(C(N)=O)c1 | -14.7
vinyl: C=CCC(=O)c1cccc(C(N)=O)c1 | C=CCC(O)c1cccc(C(N)=O)c1 | -14.2
carbamoyl: NC(=O)CC(=O)c1cccc(C(N)=O)c1 | NC(=O)CC(O)c1cccc(C(N)=O)c1 | -14.1
acetamido: CC(=O)NCC(=O)c1cccc(C(N)=O)c1 | CC(=O)NCC(O)c1cccc(C(N)=O)c1 | -13.8
phenyl: NC(=O)c1cccc(C(=O)Cc2ccccc2)c1 | NC(=O)c1cccc(C(O)Cc2ccccc2)c1 | -13.6
cyclopropyl: NC(=O)c1cccc(C(=O)CC2CC2)c1 | NC(=O)c1cccc(C(O)CC2CC2)c1 | -13.5
hydroxy: NC(=O)c1cccc(C(=O)CO)c1 | NC(=O)c1cccc(C(O)CO)c1 | -12.9
methyl: CCC(=O)c1cccc(C(N)=O)c1 | CCC(O)c1cccc(C(N)=O)c1 | -12.3
ethyl: CCCC(=O)c1cccc(C(N)=O)c1 | CCCC(O)c1cccc(C(N)=O)c1 | -12.3
hydroxymethyl: NC(=O)c1cccc(C(=O)CCO)c1 | NC(=O)c1cccc(C(O)CCO)c1 | -12.2
H: CC(=O)c1cccc(C(N)=O)c1 | CC(O)c1cccc(C(N)=O)c1 | -12.1
isopropyl: CC(C)CC(=O)c1cccc(C(N)=O)c1 | CC(C)CC(O)c1cccc(C(N)=O)c1 | -12.1
tert-butyl: CC(C)(C)CC(=O)c1cccc(C(N)=O)c1 | CC(C)(C)CC(O)c1cccc(C(N)=O)c1 | -11.7

Proton affinity

substituent: molecule | product | proton affinity (kcal/mol)
nitro: O=C(O)c1cc([N+](=O)[O-])ccn1 | O=C(O)c1cc([N+](=O)[O-])cc[nH+]1 | 207.4
cyano: N#Cc1ccnc(C(=O)O)c1 | N#Cc1cc[nH+]c(C(=O)O)c1 | 208.3
trifluoromethyl: O=C(O)c1cc(C(F)(F)F)ccn1 | O=C(O)c1cc(C(F)(F)F)cc[nH+]1 | 211.1
methylsulfonyl: CS(=O)(=O)c1ccnc(C(=O)O)c1 | CS(=O)(=O)c1cc[nH+]c(C(=O)O)c1 | 211.9
formyl: O=Cc1ccnc(C(=O)O)c1 | O=Cc1cc[nH+]c(C(=O)O)c1 | 213.1
fluoro: O=C(O)c1cc(F)ccn1 | O=C(O)c1cc(F)cc[nH+]1 | 214.8
carboxy: O=C(O)c1ccnc(C(=O)O)c1 | O=C(O)c1cc[nH+]c(C(=O)O)c1 | 215.0
carbamoyl: NC(=O)c1ccnc(C(=O)O)c1 | NC(=O)c1cc[nH+]c(C(=O)O)c1 | 215.7
chloro: O=C(O)c1cc(Cl)ccn1 | O=C(O)c1cc(Cl)cc[nH+]1 | 215.7
acetyl: CC(=O)c1ccnc(C(=O)O)c1 | CC(=O)c1cc[nH+]c(C(=O)O)c1 | 215.8
bromo: O=C(O)c1cc(Br)ccn1 | O=C(O)c1cc(Br)cc[nH+]1 | 216.1
methoxycarbonyl: COC(=O)c1ccnc(C(=O)O)c1 | COC(=O)c1cc[nH+]c(C(=O)O)c1 | 217.3
H: O=C(O)c1ccccn1 (2-carboxypyridine) | O=C(O)c1cccc[nH+]1 | 218.2
ethynyl: C#Cc1ccnc(C(=O)O)c1 | C#Cc1cc[nH+]c(C(=O)O)c1 | 218.8
mercapto: O=C(O)c1cc(S)ccn1 | O=C(O)c1cc(S)cc[nH+]1 | 220.8
hydroxy: O=C(O)c1cc(O)ccn1 | O=C(O)c1cc(O)cc[nH+]1 | 221.3
acetoxy: CC(=O)Oc1ccnc(C(=O)O)c1 | CC(=O)Oc1cc[nH+]c(C(=O)O)c1 | 221.8
methyl: Cc1ccnc(C(=O)O)c1 | Cc1cc[nH+]c(C(=O)O)c1 | 222.0
vinyl: C=Cc1ccnc(C(=O)O)c1 | C=Cc1cc[nH+]c(C(=O)O)c1 | 222.3
hydroxymethyl: O=C(O)c1cc(CO)ccn1 | O=C(O)c1cc(CO)cc[nH+]1 | 222.8
ethyl: CCc1ccnc(C(=O)O)c1 | CCc1cc[nH+]c(C(=O)O)c1 | 222.8
isopropyl: CC(C)c1ccnc(C(=O)O)c1 | CC(C)c1cc[nH+]c(C(=O)O)c1 | 223.5
methylthio: CSc1ccnc(C(=O)O)c1 | CSc1cc[nH+]c(C(=O)O)c1 | 224.2
aminomethyl: NCc1ccnc(C(=O)O)c1 | NCc1cc[nH+]c(C(=O)O)c1 | 224.2
tert-butyl: CC(C)(C)c1ccnc(C(=O)O)c1 | CC(C)(C)c1cc[nH+]c(C(=O)O)c1 | 224.3
benzyl: O=C(O)c1cc(Cc2ccccc2)ccn1 | O=C(O)c1cc(Cc2ccccc2)cc[nH+]1 | 224.4
phenyl: O=C(O)c1cc(-c2ccccc2)ccn1 | O=C(O)c1cc(-c2ccccc2)cc[nH+]1 | 224.4
methoxy: COc1ccnc(C(=O)O)c1 | COc1cc[nH+]c(C(=O)O)c1 | 224.6
cyclopropyl: O=C(O)c1cc(C2CC2)ccn1 | O=C(O)c1cc(C2CC2)cc[nH+]1 | 224.7
acetamido: CC(=O)Nc1ccnc(C(=O)O)c1 | CC(=O)Nc1cc[nH+]c(C(=O)O)c1 | 225.4
amino: Nc1ccnc(C(=O)O)c1 | Nc1cc[nH+]c(C(=O)O)c1 | 229.4
dimethylamino: CN(C)c1ccnc(C(=O)O)c1 | CN(C)c1cc[nH+]c(C(=O)O)c1 | 234.6